**Geometry, computed (gas phase, Å, at the energy minimum)**

22
C8H10N2OS
H -2.859 -0.892 -0.922
H 1.024 0.955 -1.431
C -1.097 -0.717 1.105
H 2.706 1.733 -2.631
C 1.325 -0.867 1.323
C 2.944 0.547 -0.816
H -4.284 0.559 1.420
H 4.116 2.117 -1.625
O 3.671 0.012 -0.002
N -0.511 -0.072 0.133
C -3.411 0.339 0.825
C 3.484 1.314 -1.997
C -3.400 -0.914 0.011
H 2.346 -1.052 1.596
C 0.852 -0.158 0.258
C -2.555 -0.825 1.259
H -2.883 -1.389 2.120
S -0.015 -1.460 2.217
H -2.879 1.190 0.428
H -4.263 -1.560 0.046
H 4.107 0.645 -2.584
N 1.581 0.496 -0.733

Structure: CC(=O)Nc1csc(C2CC2)n1